Reaction enthalpies from bond strengths (computed, isolated molecules, 298.15 K, bond dissociation enthalpies in kJ/mol, machine-learned potential, ±2 kJ/mol)

Cc1nncnc1C(=O)c1cnnnc1NN + Cl -> Cc1nncnc1C(=O)c1c(Cl)nnnc1NN + [H][H]; broken C-H in Cc1nncnc1C(=O)c1cnnnc1NN 448, Cl-H in Cl 431; formed C-Cl in Cc1nncnc1C(=O)c1c(Cl)nnnc1NN 369, H-H in [H][H] 435; ΔH 879 - 804 = 75 kJ/mol

Cc1nnncc1CN + C -> CN + Cc1cnnnc1C; broken N-C in Cc1nnncc1CN 306, C-H in C 438; formed N-C in CN 352, C-H in Cc1cnnnc1C 379; ΔH 744 - 731 = 13 kJ/mol